Enthalpies of isomers, computed (gas phase, 298.15 K)

C7H5ClN2O (±0.02 eV):

isomer	ΔH relative to the lowest isomer listed (eV)
Oc1nc2ccc(Cl)cc2[nH]1	0.000
Oc1ccc2nc(Cl)[nH]c2c1	0.350

C7H7ClN2OS (±0.02 eV):

isomer	ΔH relative to the lowest isomer listed (eV)
O=C(CCl)Nc1ncccc1S	0.215
O/N=C/c1cccnc1SCCl	2.370
O=C(CS)Nc1cccc(Cl)n1	0.000

C10H12O2 (±0.02 eV):

isomer	ΔH relative to the lowest isomer listed (eV)
C=C/C=C(\CCO)C(=O)C#CC	0.882
C#CCC(=O)CCC(=O)C1CC1	0.654
C=C/C=C(\C#CC)C(=O)COC	1.280
C=C/C=C(/C(C)=O)C(=O)C1CC1	0.000

C9H14N2O2 (±0.01 eV):

isomer	ΔH relative to the lowest isomer listed (eV)
N#C[C@H]1CC[C@]2(CN)[C@@H](O)CO[C@@H]12	0.648
N#C[C@H]1CC[C@]2(CN)[C@@H](O)CO[C@H]12	0.060
N#C[C@H]1CC[C@]2(CN)[C@H]1OC[C@H]2O	0.055
N#C[C@H]1CC[C@]2(CN)[C@H](O)CO[C@H]12	0.000

C12H15NO2 (±0.03 eV):

isomer	ΔH relative to the lowest isomer listed (eV)
COc1ccc([C@H]2N[C@H]2CC(C)=O)cc1	1.732
NC[C@H]1COC(=O)[C@@H]1Cc1ccccc1	0.029
O=[N+]([O-])[C@H]1CCCC[C@@H]1c1ccccc1	2.458
CC(C)[C@H]1C[C@@H]1c1ccc([N+](=O)[O-])cc1	3.500
O=[N+]([O-])[C@@H]1CC[C@@H](c2ccccc2)CC1	2.471
COc1ccc([C@H]2C[N@]2CC(C)=O)cc1	2.053
NC[C@H]1C(=O)OC[C@@H]1Cc1ccccc1	0.000
COc1ccc(N2C[C@H]2CC(C)=O)cc1	1.951
C=C[C@H](OC(C)=N)c1ccc(OC)cc1	1.600
O=[N+]([O-])[C@H]1CCC[C@@H]1Cc1ccccc1	2.671
CC(C)[C@H]1C(=O)OC[C@@H]1c1ccncc1	0.058
O=[N+]([O-])[C@H]1CCC[C@@H](c2ccccc2)C1	2.474

C5H9FO3S (±0.009 eV):

isomer	ΔH relative to the lowest isomer listed (eV)
CS(=O)(=O)CO/C=C/CF	0.000
CS(=O)(=O)CO/C=C\CF	0.011